## Heats of reaction, computed (gas phase, 298.15 K, ±0.03 eV)

| reaction | heat of reaction (eV) | ΔG (eV) | log10 K |
| --- | --- | --- | --- |
| CSCC1CC1 + Cc1ccccc1 = c1ccc(CSCC2CC2)cc1 + C | -0.190 | -0.042 | 0.7 |
| O=[N+]([O-])c1ccc(CSCC2CC2)cc1 + O = c1ccc(CSCC2CC2)cc1 + O[N+](=O)[O-] | 1.334 | 1.266 | -21.4 |
| O=S(Cc1ccccc1)Cc1ccccc1 + O = c1ccc(CSCc2ccccc2)cc1 + OO | 2.258 | 2.202 | -37.2 |
| CSCc1ccccc1 + Cc1ccccc1 = c1ccc(CSCc2ccccc2)cc1 + C | -0.215 | -0.028 | 0.5 |
| O=[N+]([O-])c1ccccc1OCSCc1cccs1 + O = c1ccc(OCSCc2cccs2)cc1 + O[N+](=O)[O-] | 1.119 | 1.041 | -17.6 |
| O=S(COc1ccccc1)Cc1cccs1 + O = c1ccc(OCSCc2cccs2)cc1 + OO | 2.140 | 2.077 | -35.1 |
| CSCc1cccs1 + Cc1ccncc1 = c1csc(CSCc2ccncc2)c1 + C | -0.195 | -0.031 | 0.5 |
| ClC(SCc1ccncc1)c1cccs1 + Cl = c1csc(CSCc2ccncc2)c1 + ClCl | 1.148 | 1.119 | -18.9 |
| ClCSSCBr + Br = BrCSSCBr + Cl | -0.100 | -0.095 | 1.6 |
| ClC(Br)SSCBr + Cl = BrCSSCBr + ClCl | 1.073 | 1.041 | -17.6 |
| C#CCC + CSSCC(F)F = C#CCCSSCC(F)F + C | -0.138 | -0.001 | 0.0 |
| C=CCCSSCC(F)F = C#CCCSSCC(F)F + [H][H] | 1.762 | 1.407 | -23.8 |
| 2 C#CCCS = C#CCCSSCCC#C + [H][H] | 0.177 | 0.366 | -6.2 |
| C#CCC + C#CCCSSC = C#CCCSSCCC#C + C | -0.175 | -0.034 | 0.6 |
| C#CCCSSCC + O=C=O = C#CCCSSCCC(=O)O | 0.286 | 0.787 | -13.3 |
| C#CCCSSCCC(=O)NC + O = C#CCCSSCCC(=O)O + CN | 0.332 | 0.289 | -4.9 |